# Computed enthalpies of homolysis (isolated molecules, 298.15 K, some bonds left out, ±0.6 kcal/mol)

## CN(C)c1cc(C(N)=O)c(OCc2ccccc2)cn1

| bond | radicals formed | enthalpy of homolysis (kcal/mol) |
| --- | --- | --- |
| C-O | CN(C)c1cc(C(N)=O)c([O])cn1 + benzyl radical, [CH2]c1ccccc1 | 41.0 |
| C-N | methyl radical, [CH3] + C[N]c1cc(C(N)=O)c(OCc2ccccc2)cn1 | 73.3 |
| C-H | CN(C)c1cc(C(N)=O)c(O[CH]c2ccccc2)cn1 + hydrogen atom, [H] | 84.8 |
| C-H | [CH2]N(C)c1cc(C(N)=O)c(OCc2ccccc2)cn1 + hydrogen atom, [H] | 90.4 |
| C-N | C[N]C + NC(=O)c1c[c]ncc1OCc1ccccc1 | 96.5 |
| C-C | [CH2]Oc1cnc(N(C)C)cc1C(N)=O + phenyl radical, [c]1ccccc1 | 100.9 |
| C-O | CN(C)c1cc(C(N)=O)[c]cn1 + [O]Cc1ccccc1 | 100.9 |
| C-C | CN(C)c1c[c]c(OCc2ccccc2)cn1 + N[C]=O | 101.4 |
| C-N | CN(C)c1cc([C]=O)c(OCc2ccccc2)cn1 + amino radical, [NH2] | 102.1 |
| C-H | CN(C)c1cc(C(N)=O)c(OCc2ccccc2)[c]n1 + hydrogen atom, [H] | 104.8 |
| C-H | CN(C)c1cc(C(N)=O)c(OCc2c[c]ccc2)cn1 + hydrogen atom, [H] | 112.8 |
| C-H | CN(C)c1cc(C(N)=O)c(OCc2cc[c]cc2)cn1 + hydrogen atom, [H] | 112.9 |
| C-H | CN(C)c1cc(C(N)=O)c(OCc2[c]cccc2)cn1 + hydrogen atom, [H] | 113.1 |
| C-H | CN(C)c1[c]c(C(N)=O)c(OCc2ccccc2)cn1 + hydrogen atom, [H] | 113.3 |
| N-H | CN(C)c1cc(C([NH])=O)c(OCc2ccccc2)cn1 + hydrogen atom, [H] | 114.9 |

## CCOC(=O)C(O)F

| bond | radicals formed | enthalpy of homolysis (kcal/mol) |
| --- | --- | --- |
| C-C | CCO[C]=O + O[CH]F | 90.5 |
| C-C | methyl radical, [CH3] + [CH2]OC(=O)C(O)F | 91.5 |
| C-H | CCOC(=O)[C](O)F + hydrogen atom, [H] | 93.6 |
| C-O | CCOC(=O)[CH]F + hydroxyl radical, [OH] | 98.0 |
| C-H | C[CH]OC(=O)C(O)F + hydrogen atom, [H] | 98.6 |
| C-F | CCOC(=O)[CH]O + fluorine atom, [F] | 102.6 |
| C-O | CC[O] + O=[C]C(O)F | 102.7 |
| C-H | [CH2]COC(=O)C(O)F + hydrogen atom, [H] | 103.1 |
| O-H | CCOC(=O)C([O])F + hydrogen atom, [H] | 108.7 |

## CC(C)(C)C1CC(S(C)(=O)=O)C(=O)O1

| bond | radicals formed | enthalpy of homolysis (kcal/mol) |
| --- | --- | --- |
| C-S | CC(C)(C)C1C[CH]C(=O)O1 + C[S](=O)=O | 66.0 |
| C-S | CC(C)(C)C1CC([S](=O)=O)C(=O)O1 + methyl radical, [CH3] | 74.8 |
| C-C | methyl radical, [CH3] + C[C](C)C1CC(S(C)(=O)=O)C(=O)O1 | 88.0 |
| C-C | tert-butyl radical, C[C](C)C + CS(=O)(=O)C1C[CH]OC1=O | 88.9 |
| C-H | CC(C)(C)C1C[C](S(C)(=O)=O)C(=O)O1 + hydrogen atom, [H] | 96.6 |
| C-H | CC(C)(C)[C]1CC(S(C)(=O)=O)C(=O)O1 + hydrogen atom, [H] | 97.3 |
| C-H | CC(C)(C)C1[CH]C(S(C)(=O)=O)C(=O)O1 + hydrogen atom, [H] | 98.2 |
| C-H | [CH2]C(C)(C)C1CC(S(C)(=O)=O)C(=O)O1 + hydrogen atom, [H] | 101.7 |
| C-H | [CH2]S(=O)(=O)C1CC(C(C)(C)C)OC1=O + hydrogen atom, [H] | 104.6 |

## CC(=O)Nc1cccnc1C(N)=O

| bond | radicals formed | enthalpy of homolysis (kcal/mol) |
| --- | --- | --- |
| C-C | methyl radical, [CH3] + NC(=O)c1ncccc1N[C]=O | 89.4 |
| C-N | acetyl radical, C[C]=O + [NH]c1cccnc1C(N)=O | 89.7 |
| C-H | [CH2]C(=O)Nc1cccnc1C(N)=O + hydrogen atom, [H] | 97.8 |
| C-C | CC(=O)Nc1[c]nccc1 + N[C]=O | 103.8 |
| C-N | CC(=O)Nc1cccnc1[C]=O + amino radical, [NH2] | 107.3 |
| C-H | CC(=O)Nc1cc[c]nc1C(N)=O + hydrogen atom, [H] | 108.8 |
| N-H | CC(=O)[N]c1cccnc1C(N)=O + hydrogen atom, [H] | 110.4 |
| C-H | CC(=O)Nc1[c]ccnc1C(N)=O + hydrogen atom, [H] | 112.6 |
| C-H | CC(=O)Nc1c[c]cnc1C(N)=O + hydrogen atom, [H] | 113.3 |
| N-H | CC(=O)Nc1cccnc1C([NH])=O + hydrogen atom, [H] | 117.3 |
| C-N | CC([NH])=O + NC(=O)c1[c]cccn1 | 117.7 |

## O=Cc1ccc(C(=O)O)nc1

| bond | radicals formed | enthalpy of homolysis (kcal/mol) |
| --- | --- | --- |
| C-H | O=[C]c1ccc(C(=O)O)nc1 + hydrogen atom, [H] | 91.5 |
| C-C | formyl radical, [CH]=O + O=C(O)c1cc[c]cn1 | 98.1 |
| C-C | O=Cc1cc[c]nc1 + O=[C]O | 101.5 |
| C-H | O=Cc1[c]nc(C(=O)O)cc1 + hydrogen atom, [H] | 109.3 |
| C-O | O=[C]c1ccc(C=O)cn1 + hydroxyl radical, [OH] | 112.7 |
| O-H | [O]C(=O)c1ccc(C=O)cn1 + hydrogen atom, [H] | 112.9 |
| C-H | O=Cc1[c]cc(C(=O)O)nc1 + hydrogen atom, [H] | 113.6 |
| C-H | O=Cc1c[c]c(C(=O)O)nc1 + hydrogen atom, [H] | 116.1 |

## O=Cc1nnon1

| bond | radicals formed | enthalpy of homolysis (kcal/mol) |
| --- | --- | --- |
| C-H | O=[C]c1nnon1 + hydrogen atom, [H] | 92.8 |
| C-C | formyl radical, [CH]=O + [c]1nnon1 | 102.5 |

## COc1ccc(COc2nnsn2)cn1

| bond | radicals formed | enthalpy of homolysis (kcal/mol) |
| --- | --- | --- |
| C-O | methyl radical, [CH3] + [O]c1ccc(COc2nnsn2)cn1 | 74.4 |
| C-H | COc1ccc([CH]Oc2nnsn2)cn1 + hydrogen atom, [H] | 87.7 |
| C-H | [CH2]Oc1ccc(COc2nnsn2)cn1 + hydrogen atom, [H] | 98.7 |
| C-C | COc1cc[c]cn1 + [CH2]Oc1nnsn1 | 104.5 |
| C-O | methoxy radical, C[O] + [c]1ccc(COc2nnsn2)cn1 | 105.2 |
| C-H | COc1ccc(COc2nnsn2)[c]n1 + hydrogen atom, [H] | 108.5 |
| C-O | COc1ccc(C[O])cn1 + [c]1nnsn1 | 110.4 |
| C-H | COc1c[c]c(COc2nnsn2)cn1 + hydrogen atom, [H] | 113.0 |
| C-H | COc1[c]cc(COc2nnsn2)cn1 + hydrogen atom, [H] | 114.8 |